## Reaction enthalpies from bond strengths (calculated, isolated molecules, 298.15 K, bond dissociation enthalpies in kJ/mol, ±2 kJ/mol)

COC(=S)Cc1ccc(C)cc1 + hydrogen sulfide (S) → COC(=S)CS + toluene (Cc1ccccc1)
Broken: C-C in COC(=S)Cc1ccc(C)cc1 386.7, S-H in hydrogen sulfide (S) 380.5
Formed: C-S in COC(=S)CS 264.9, C-H in toluene (Cc1ccccc1) 472.4
ΔH = 767.2 - 737.3 = 29.9 kJ/mol

CC(=O)OC(Br)CO + hydrogen ([H][H]) → OCCBr + acetic acid (CC(=O)O)
Broken: C-O in CC(=O)OC(Br)CO 370.4, H-H in hydrogen ([H][H]) 435.4
Formed: C-H in OCCBr 419.9, O-H in acetic acid (CC(=O)O) 457.3
ΔH = 805.8 - 877.2 = -71.4 kJ/mol